**Conformers, computed (gas phase, atoms numbered as in the SMILES, hydrogens last, machine-learned potential, ±0.1 kcal/mol)**

NC(=O)COC(=S)CC1CCC1:

| conformer | shape | relative energy (kcal/mol) |
| --- | --- | --- |
| 1 | H13-N1-C2-O3 1°; N1-C2-C4-O5 11°; C2-C4-O5-C6 -173°; C4-O5-C6-S7 0°; O5-C6-C8-C9 -77° | 0.00 |
| 2 | H13-N1-C2-O3 1°; N1-C2-C4-O5 0°; C2-C4-O5-C6 -179°; C4-O5-C6-S7 -1°; O5-C6-C8-C9 -73° | 0.10 |
| 3 | H13-N1-C2-O3 178°; N1-C2-C4-O5 2°; C2-C4-O5-C6 -177°; C4-O5-C6-S7 0°; O5-C6-C8-C9 -69° | 0.81 |
| 4 | H13-N1-C2-O3 3°; N1-C2-C4-O5 9°; C2-C4-O5-C6 -173°; C4-O5-C6-S7 -1°; O5-C6-C8-C9 -85° | 0.87 |
| 5 | H13-N1-C2-O3 -177°; N1-C2-C4-O5 -3°; C2-C4-O5-C6 175°; C4-O5-C6-S7 2°; O5-C6-C8-C9 97° | 1.03 |

N#C[C@](N)(CO)c1ccc(F)cc1:

| conformer | shape | relative energy (kcal/mol) |
| --- | --- | --- |
| 1 | C2-C3-N4-H14 -65°; C2-C3-C5-O6 62°; C3-C5-O6-H18 -75°; C2-C3-C7-C8 -161° | 0.00 |
| 2 | C2-C3-N4-H14 55°; C2-C3-C5-O6 63°; C3-C5-O6-H18 -174°; C2-C3-C7-C8 23° | 1.73 |
| 3 | C2-C3-N4-H14 -51°; C2-C3-C5-O6 66°; C3-C5-O6-H18 88°; C2-C3-C7-C8 -160° | 2.02 |
| 4 | C2-C3-N4-H14 63°; C2-C3-C5-O6 -59°; C3-C5-O6-H18 -65°; C2-C3-C7-C8 21° | 2.04 |
| 5 | C2-C3-N4-H14 66°; C2-C3-C5-O6 -59°; C3-C5-O6-H18 169°; C2-C3-C7-C8 -160° | 3.65 |

c1nc2c(o1)CCCCN2:

| conformer | shape | relative energy (kcal/mol) |
| --- | --- | --- |
| 1 | differs in other angles | 0.00 |
| 2 | differs in other angles | 2.09 |

C=CC[C@H](O)/C=C/OC:

| conformer | shape | relative energy (kcal/mol) |
| --- | --- | --- |
| 1 | C1-C2-C3-C4 -119°; C2-C3-C4-O5 -60°; C3-C4-O5-H16 -172°; C3-C4-C6-C7 -125°; C6-C7-O8-C9 0° | 0.00 |
| 2 | C1-C2-C3-C4 -120°; C2-C3-C4-O5 -172°; C3-C4-O5-H16 -169°; C3-C4-C6-C7 -126°; C6-C7-O8-C9 -1° | 0.22 |
| 3 | C1-C2-C3-C4 -102°; C2-C3-C4-O5 63°; C3-C4-O5-H16 -49°; C3-C4-C6-C7 -120°; C6-C7-O8-C9 1° | 1.03 |
| 4 | C1-C2-C3-C4 6°; C2-C3-C4-O5 -67°; C3-C4-O5-H16 -169°; C3-C4-C6-C7 -123°; C6-C7-O8-C9 0° | 1.50 |
| 5 | C1-C2-C3-C4 116°; C2-C3-C4-O5 -176°; C3-C4-O5-H16 52°; C3-C4-C6-C7 -118°; C6-C7-O8-C9 1° | 1.58 |

Cn1nnnc1O[C@]1(S(=O)(=O)CN)CC[C@H](Cl)N1/C=N/O:

| conformer | shape | relative energy (kcal/mol) |
| --- | --- | --- |
| 1 | N5-C6-O7-C8 -52°; C6-O7-C8-S9 109°; O7-C8-S9-O10 63°; C8-S9-C12-N13 -176°; S9-C12-N13-H27 60° | 0.00 |
| 2 | N5-C6-O7-C8 -50°; C6-O7-C8-S9 -38°; O7-C8-S9-O10 -153°; C8-S9-C12-N13 178°; S9-C12-N13-H27 64° | 1.54 |
| 3 | N5-C6-O7-C8 -34°; C6-O7-C8-S9 -176°; O7-C8-S9-O10 -73°; C8-S9-C12-N13 103°; S9-C12-N13-H27 54°; hydrogen bond N13-H···N20 2.26 Å | 2.71 |
| 4 | N5-C6-O7-C8 -34°; C6-O7-C8-S9 -176°; O7-C8-S9-O10 161°; C8-S9-C12-N13 -166°; S9-C12-N13-H27 56° | 3.02 |
| 5 | N5-C6-O7-C8 -28°; C6-O7-C8-S9 -174°; O7-C8-S9-O10 -175°; C8-S9-C12-N13 79°; S9-C12-N13-H27 77° | 4.97 |

Cn1nnnc1O[C@]1(S(=O)(=O)CN)CC[C@@H](Cl)N1/C=N\O:

| conformer | shape | relative energy (kcal/mol) |
| --- | --- | --- |
| 1 | N5-C6-O7-C8 44°; C6-O7-C8-S9 56°; O7-C8-S9-O10 20°; C8-S9-C12-N13 175°; S9-C12-N13-H27 -62° | 0.00 |
| 2 | N5-C6-O7-C8 -19°; C6-O7-C8-S9 -176°; O7-C8-S9-O10 -76°; C8-S9-C12-N13 73°; S9-C12-N13-H27 -142° | 0.28 |
| 3 | N5-C6-O7-C8 -21°; C6-O7-C8-S9 -172°; O7-C8-S9-O10 -73°; C8-S9-C12-N13 -84°; S9-C12-N13-H27 -48° | 0.99 |
| 4 | N5-C6-O7-C8 -67°; C6-O7-C8-S9 -157°; O7-C8-S9-O10 61°; C8-S9-C12-N13 -68°; S9-C12-N13-H27 168° | 1.02 |